Reaction thermochemistry, computed (gas phase, 298.15 K, ±3 kJ/mol)

reaction                                                     heat of reaction (kJ/mol)  ΔG (kJ/mol)
CP(C)(=O)C1CC(Br)CO1 ⇌ CP(C)(=O)C1CC=CO1 + Br                55.5                       9.5
CP(C)(=O)C1CC(Br)CO1 + ClCl ⇌ CP(C)(=O)C1OCC(Br)C1Cl + Cl    -114.6                     -111.3
CP(C)(=O)C1CC(Br)CO1 + ClCl ⇌ CP(C)(=O)C1(Cl)CC(Br)CO1 + Cl  -136.8                     -134.4
CP(C)(=O)C1CC(Br)CO1 + Cl ⇌ CP(C)(=O)C1CC(Cl)CO1 + Br        7.7                        7.2